# Computed vibrations (isolated molecules, harmonic)

## C=CO[C@@H](/C=C/CO)[C@H]1CO1, C8H12O3

Harmonic vibrations (cm^-1): 49, 60, 69, 107, 120, 156, 164, 225, 256, 313, 326, 359, 399, 448, 537, 599, 684, 711, 805, 836, 858, 888, 914, 961, 965, 988, 1006, 1014, 1054, 1090, 1118, 1134, 1155, 1169, 1193, 1208, 1239, 1280, 1296, 1300, 1320, 1358, 1365, 1372, 1424, 1444, 1462, 1514, 1535, 1679, 1725, 3023, 3023, 3095, 3118, 3147, 3152, 3173, 3180, 3210, 3216, 3275, 3833
Zero-point energy: 5.189 eV
Entropy at 298.15 K (vibrations below 60 cm^-1 counted as 60): 457.6 J/(mol K)
Rotational constants (GHz): 1.474, 0.658, 0.495

## C=CO[C@@H](/C=C\CO)[C@H]1CO1, C8H12O3

Harmonic vibrations (cm^-1): 64, 70, 95, 114, 163, 175, 212, 219, 283, 321, 384, 430, 469, 507, 612, 665, 709, 714, 752, 841, 848, 886, 891, 944, 979, 986, 989, 1020, 1040, 1059, 1103, 1144, 1158, 1169, 1195, 1237, 1246, 1262, 1283, 1318, 1335, 1358, 1409, 1429, 1447, 1459, 1472, 1500, 1534, 1679, 1714, 2998, 3060, 3092, 3123, 3138, 3154, 3162, 3179, 3208, 3224, 3275, 3679
Zero-point energy: 5.219 eV
Entropy at 298.15 K (vibrations below 60 cm^-1 counted as 60): 439.5 J/(mol K)
Rotational constants (GHz): 1.263, 0.989, 0.679

## C=CO[C@@H](/C=C/CO)CC#N, C8H11NO2

Harmonic vibrations (cm^-1): 46, 48, 66, 92, 144, 164, 199, 211, 236, 302, 321, 369, 394, 408, 476, 526, 607, 678, 711, 786, 843, 890, 936, 952, 975, 992, 996, 1008, 1031, 1058, 1132, 1163, 1211, 1226, 1235, 1285, 1302, 1322, 1357, 1372, 1384, 1406, 1422, 1451, 1481, 1501, 1677, 1735, 2298, 3012, 3056, 3073, 3085, 3124, 3148, 3173, 3180, 3210, 3272, 3835
Zero-point energy: 4.872 eV
Entropy at 298.15 K (vibrations below 60 cm^-1 counted as 60): 459.9 J/(mol K)
Rotational constants (GHz): 1.362, 0.653, 0.487

## C=CO[C@@H](/C=C/CO)CC(C)=O, C9H14O3

Harmonic vibrations (cm^-1): 30, 48, 55, 70, 103, 116, 124, 155, 180, 220, 260, 309, 319, 347, 377, 447, 470, 543, 558, 621, 659, 711, 814, 823, 837, 859, 934, 952, 984, 993, 996, 1011, 1028, 1063, 1099, 1132, 1143, 1195, 1207, 1224, 1244, 1301, 1318, 1327, 1360, 1370, 1386, 1399, 1406, 1425, 1451, 1461, 1474, 1486, 1515, 1676, 1726, 1769, 3020, 3039, 3046, 3053, 3085, 3095, 3116, 3160, 3166, 3178, 3186, 3206, 3271, 3833
Zero-point energy: 5.924 eV
Entropy at 298.15 K (vibrations below 60 cm^-1 counted as 60): 499.8 J/(mol K)
Rotational constants (GHz): 1.015, 0.534, 0.384

## C=CO[C@@H](/C=C\CO)CC(C)=O, C9H14O3

Harmonic vibrations (cm^-1): 32, 47, 62, 99, 105, 124, 128, 167, 187, 220, 260, 311, 316, 369, 398, 435, 476, 534, 581, 615, 650, 711, 759, 824, 827, 853, 940, 951, 961, 986, 993, 1011, 1020, 1054, 1069, 1127, 1151, 1190, 1201, 1225, 1237, 1272, 1323, 1335, 1356, 1371, 1389, 1406, 1411, 1447, 1447, 1464, 1474, 1486, 1508, 1678, 1717, 1773, 3036, 3044, 3057, 3079, 3093, 3108, 3114, 3141, 3163, 3165, 3182, 3206, 3277, 3831
Zero-point energy: 5.924 eV
Entropy at 298.15 K (vibrations below 60 cm^-1 counted as 60): 492.5 J/(mol K)
Rotational constants (GHz): 1.012, 0.701, 0.466

## C=CO[C@@H](/C=C/CO)COC, C8H14O3

Harmonic vibrations (cm^-1): 30, 70, 77, 91, 100, 120, 136, 197, 231, 247, 259, 324, 334, 349, 377, 484, 531, 604, 688, 709, 830, 842, 890, 926, 961, 992, 1002, 1007, 1036, 1074, 1092, 1124, 1154, 1182, 1190, 1213, 1236, 1239, 1274, 1286, 1318, 1352, 1356, 1373, 1396, 1423, 1424, 1449, 1481, 1500, 1505, 1514, 1521, 1680, 1722, 2982, 2994, 3027, 3029, 3029, 3050, 3098, 3138, 3143, 3173, 3183, 3206, 3279, 3836
Zero-point energy: 5.808 eV
Entropy at 298.15 K (vibrations below 60 cm^-1 counted as 60): 478.5 J/(mol K)
Rotational constants (GHz): 1.015, 0.731, 0.452